A distorted molecule: computed positions (Å), displacements from the relaxed shape (Å), forces (eV/Å, ±0.009) and work on the way back, half of force times distance (eV); atoms in the order of the SMILES, hydrogens last

**COP(=O)(OC)Oc1ncccc1OC(C)=O**

29
positions, displacements, forces, work
C -3.353 -0.451 -0.056 0.008 0.021 0.008 -0.471 -2.229 -1.220 0.030
O -2.719 0.440 -0.958 -0.010 0.010 0.011 0.480 0.315 -0.004 0.001
P -1.158 0.321 -1.155 0.001 0.026 0.014 -0.222 -2.246 -2.038 0.044
O -0.660 -1.027 -1.499 -0.019 -0.002 -0.017 -0.419 1.355 0.347 0.000
O -0.859 1.386 -2.258 -0.021 0.016 -0.010 0.246 -0.466 0.305 0.008
C -1.152 2.761 -2.048 0.012 0.006 -0.010 -0.463 0.708 1.341 0.007
O -0.645 0.867 0.199 0.007 -0.031 -0.026 0.127 0.874 1.561 0.033
C 0.662 0.917 0.578 -0.025 -0.027 0.037 1.561 2.464 -0.906 0.070
N 1.301 2.107 0.396 0.018 0.002 0.015 -2.166 -0.858 -0.358 0.023
C 2.567 2.232 0.722 -0.002 0.039 -0.017 -0.449 -2.291 1.025 0.053
C 3.260 1.171 1.292 -0.020 0.041 0.021 -0.044 -0.977 -0.202 0.022
C 2.629 -0.082 1.433 -0.009 0.009 -0.004 0.994 1.393 -0.022 -0.002
C 1.308 -0.184 1.057 -0.003 0.006 -0.003 -0.134 -0.999 0.413 0.003
O 0.568 -1.319 1.213 0.005 0.013 0.004 -0.386 -1.028 -0.272 0.008
C 0.982 -2.466 0.500 -0.013 -0.015 -0.026 0.512 1.259 0.969 0.025
C -0.046 -3.512 0.537 0.023 -0.015 -0.007 -1.721 1.542 0.431 0.033
O 2.071 -2.518 0.029 0.002 0.006 0.021 0.309 -0.218 -0.467 0.005
H -4.419 -0.278 -0.149 0.005 -0.005 -0.001 -0.018 0.053 0.035 0.000
H -3.048 -0.316 0.950 -0.023 -0.031 -0.004 0.433 0.344 0.877 0.012
H -3.148 -1.544 -0.353 0.000 -0.044 -0.006 -0.210 1.635 0.361 0.037
H -2.251 2.863 -1.860 -0.021 0.004 -0.018 1.026 0.143 0.000 0.010
H -0.516 3.201 -1.218 0.064 0.057 -0.010 -0.902 -0.696 -0.789 0.045
H -0.890 3.258 -2.954 0.014 -0.007 0.003 0.063 0.299 -0.615 0.002
H 3.021 3.153 0.599 -0.016 -0.003 0.010 0.702 1.708 -0.385 0.010
H 4.300 1.280 1.542 -0.017 0.028 -0.007 0.148 -0.006 0.132 0.002
H 3.189 -0.920 1.804 0.042 0.032 -0.035 -0.126 -0.195 0.079 0.007
H -0.512 -3.565 1.528 0.026 -0.015 0.005 0.125 0.113 -0.263 0.000
H 0.387 -4.424 0.299 0.026 0.029 0.032 0.645 -1.621 -0.631 0.025
H -0.819 -3.195 -0.190 -0.004 0.005 0.000 0.358 -0.372 0.294 0.002

Sum of the work: 0.516 eV. Energy above the relaxed shape: 0.519 eV